Computed conformers (isolated molecules, atoms numbered as in the SMILES, hydrogens last, machine-learned potential, ±0.4 kJ/mol):

CCO[C@@H]1C[C@](O)(C=O)[C@@H](Oc2ncc(NC)c(C(=O)O)n2)S1

conformer  shape                                                                                                                                                                                             ΔE (kJ/mol)
1          C1-C2-O3-C4 -177°; C2-O3-C4-C5 -174°; C5-C6-O7-H32 -113°; C5-C6-C8-O9 107°; C6-C10-O11-C12 -73°; hydrogen bond O7-H···O9 2.00 Å; hydrogen bond N16-H···O20 1.95 Å                                 0.00
2          C1-C2-O3-C4 -70°; C2-O3-C4-C5 -153°; C5-C6-O7-H32 -136°; C5-C6-C8-O9 128°; C6-C10-O11-C12 -93°; hydrogen bond O7-H···O9 2.00 Å; hydrogen bond N16-H···O20 1.94 Å                                  2.31
3          C1-C2-O3-C4 69°; C2-O3-C4-C5 -177°; C5-C6-O7-H32 131°; C5-C6-C8-O9 -40°; C6-C10-O11-C12 -86°; hydrogen bond N16-H···O20 1.94 Å                                                                    10.55
4          C1-C2-O3-C4 74°; C2-O3-C4-C5 -171°; C5-C6-O7-H32 -127°; C5-C6-C8-O9 123°; C6-C10-O11-C12 88°; hydrogen bond O7-H···O9 2.00 Å; hydrogen bond N16-H···O20 2.01 Å; hydrogen bond O21-H···N22 1.96 Å  13.37
5          C1-C2-O3-C4 -75°; C2-O3-C4-C5 -157°; C5-C6-O7-H32 -111°; C5-C6-C8-O9 108°; C6-C10-O11-C12 -73°; hydrogen bond O7-H···O9 2.03 Å; hydrogen bond N16-H···O20 1.94 Å                                  13.80

CSc1cccc(/C=C/CC(N)=O)c1

conformer  shape                                                                                               ΔE (kJ/mol)
1          C1-S2-C3-C4 1°; C6-C7-C8-C9 -7°; C8-C9-C10-C11 110°; C9-C10-C11-N12 -30°; C10-C11-N12-H25 -178°     0.00
2          C1-S2-C3-C4 118°; C6-C7-C8-C9 167°; C8-C9-C10-C11 110°; C9-C10-C11-N12 -26°; C10-C11-N12-H25 -177°  5.04

CSc1cccc(/C=C\CC(N)=O)c1

conformer  shape                                                                                               ΔE (kJ/mol)
1          C1-S2-C3-C4 172°; C6-C7-C8-C9 137°; C8-C9-C10-C11 108°; C9-C10-C11-N12 91°; C10-C11-N12-H25 3°      0.00
2          C1-S2-C3-C4 162°; C6-C7-C8-C9 128°; C8-C9-C10-C11 112°; C9-C10-C11-N12 -134°; C10-C11-N12-H25 -11°  6.83

C=C(C)[SiH2]OCBr

conformer  shape                                                      ΔE (kJ/mol)
1          C1-C2-Si4-O5 -126°; C2-Si4-O5-C6 77°; Si4-O5-C6-Br7 -83°   0.00
2          C1-C2-Si4-O5 -121°; C2-Si4-O5-C6 -118°; Si4-O5-C6-Br7 79°  0.82
3          C1-C2-Si4-O5 7°; C2-Si4-O5-C6 -152°; Si4-O5-C6-Br7 -68°    3.30
4          C1-C2-Si4-O5 0°; C2-Si4-O5-C6 -180°; Si4-O5-C6-Br7 -180°   13.73

16
C=C(C)[SiH2]OCBr conformer 1, 0.00 kJ/mol
C -1.7974 -1.1314 -0.1265
C -0.5353 -0.9209 0.2701
C 0.5392 -1.9548 0.0745
Si -0.1445 0.6777 1.1167
O 1.1136 1.5029 0.4154
C 1.0064 2.2173 -0.7502
Br 1.1660 1.0798 -2.3533
H -2.0967 -2.0633 -0.5941
H -2.5682 -0.3822 0.0022
H 0.9931 -2.2355 1.0262
H 0.1384 -2.8529 -0.3945
H 1.3353 -1.5606 -0.5582
H -1.3479 1.5359 1.0761
H 0.3239 0.4600 2.4940
H 0.0442 2.7123 -0.8655
H 1.8299 2.9157 -0.8329

16
C=C(C)[SiH2]OCBr conformer 2, 0.82 kJ/mol
C 2.2759 0.3728 0.9772
C 1.2077 0.3136 0.1701
C 1.3514 0.2233 -1.3241
Si -0.4609 0.3881 0.9631
O -1.3588 -0.9670 0.6194
C -2.5472 -0.9468 -0.0614
Br -2.2880 -0.7789 -2.0118
H 3.2860 0.3682 0.5818
H 2.1751 0.4275 2.0537
H 2.4005 0.2477 -1.6181
H 0.9034 -0.6964 -1.7004
H 0.8324 1.0459 -1.8183
H -1.2522 1.5444 0.4879
H -0.2823 0.4450 2.4238
H -3.0652 -1.8893 0.0658
H -3.1780 -0.0981 0.1913

16
C=C(C)[SiH2]OCBr conformer 3, 3.30 kJ/mol
C 0.3004 -1.9551 -0.3001
C 0.7351 -0.9185 0.4256
C 1.8810 -1.0571 1.3929
Si -0.0758 0.7384 0.2701
O -1.4072 0.5389 -0.6970
C -1.9255 1.5410 -1.4781
Br -2.7111 3.0003 -0.4096
H 0.7664 -2.9313 -0.2185
H -0.5293 -1.8586 -0.9871
H 2.2984 -2.0629 1.3604
H 1.5558 -0.8543 2.4146
H 2.6806 -0.3494 1.1675
H 0.8136 1.7285 -0.3775
H -0.4612 1.2473 1.5987
H -1.1748 2.0349 -2.0903
H -2.7465 1.1579 -2.0715

16
C=C(C)[SiH2]OCBr conformer 4, 13.73 kJ/mol
C 0.4536 1.0608 -1.5887
C 1.0403 0.3273 -0.6358
C 2.5324 0.1287 -0.5935
Si 0.0082 -0.4753 0.6704
O -1.5596 -0.0716 0.3590
C -2.6197 -0.4951 1.1389
Br -4.2767 0.2052 0.4061
H -0.6184 1.2019 -1.6171
H 1.0399 1.5386 -2.3663
H 2.7930 -0.9286 -0.6605
H 2.9546 0.5021 0.3408
H 3.0159 0.6511 -1.4181
H 0.1561 -1.9480 0.6525
H 0.3821 -0.0100 2.0253
H -2.7346 -1.5768 1.1321
H -2.5671 -0.1103 2.1549

O[C@@H](Cl)CCc1cccs1

conformer  shape                                                                     ΔE (kJ/mol)
1          H11-O1-C2-Cl3 -73°; O1-C2-C4-C5 -69°; C2-C4-C5-C6 60°; C4-C5-C6-C7 -105°  0.00
2          H11-O1-C2-Cl3 64°; O1-C2-C4-C5 178°; C2-C4-C5-C6 -56°; C4-C5-C6-C7 105°   0.07
3          H11-O1-C2-Cl3 -74°; O1-C2-C4-C5 -70°; C2-C4-C5-C6 64°; C4-C5-C6-C7 67°    5.22
4          H11-O1-C2-Cl3 61°; O1-C2-C4-C5 -55°; C2-C4-C5-C6 179°; C4-C5-C6-C7 -93°   5.24
5          H11-O1-C2-Cl3 59°; O1-C2-C4-C5 175°; C2-C4-C5-C6 -175°; C4-C5-C6-C7 106°  6.04

19
O[C@@H](Cl)CCc1cccs1 conformer 1, 0.00 kJ/mol
O -0.7748 -0.3722 1.9130
C -0.6310 -1.6307 1.3752
Cl -2.1390 -2.1261 0.4672
C 0.5770 -1.8186 0.4706
C 0.5358 -1.0833 -0.8715
C 0.4351 0.4077 -0.7587
C -0.6627 1.1960 -0.9843
C -0.4240 2.5755 -0.7244
C 0.8536 2.8106 -0.3072
S 1.7673 1.3633 -0.2312
H -0.7243 0.2763 1.2002
H -0.5942 -2.3241 2.2086
H 0.6860 -2.8864 0.2796
H 1.4454 -1.4944 1.0490
H 1.4330 -1.3514 -1.4308
H -0.3185 -1.4363 -1.4477
H -1.6072 0.7914 -1.3185
H -1.1636 3.3514 -0.8431
H 1.3061 3.7516 -0.0458

19
O[C@@H](Cl)CCc1cccs1 conformer 2, 0.07 kJ/mol
O 2.9596 1.0757 0.6892
C 1.8164 0.7280 -0.0082
Cl 1.9392 1.2826 -1.7378
C 1.6662 -0.7714 0.0471
C 0.4118 -1.2926 -0.6530
C -0.8510 -0.6811 -0.1298
C -1.6290 0.2774 -0.7181
C -2.7305 0.6782 0.0893
C -2.7676 0.0178 1.2824
S -1.4692 -1.0913 1.4251
H 3.0250 2.0333 0.7174
H 0.9303 1.2410 0.3613
H 1.6415 -1.0366 1.1061
H 2.5593 -1.2199 -0.3879
H 0.4742 -1.0797 -1.7196
H 0.3802 -2.3769 -0.5425
H -1.4094 0.6829 -1.6947
H -3.4590 1.4185 -0.2028
H -3.4880 0.1142 2.0765

19
O[C@@H](Cl)CCc1cccs1 conformer 3, 5.22 kJ/mol
O 1.8469 -1.1473 -0.0175
C 2.0219 -0.2815 1.0387
Cl 2.9653 1.1945 0.5237
C 0.7462 0.1640 1.7359
C -0.1717 1.0997 0.9463
C -0.7447 0.4938 -0.3026
C -1.6356 -0.5406 -0.4112
C -1.9440 -0.8755 -1.7574
C -1.2800 -0.0886 -2.6548
S -0.2841 1.0571 -1.8637
H 1.1838 -0.7842 -0.6153
H 2.6837 -0.7783 1.7401
H 0.2070 -0.7481 2.0020
H 1.0333 0.6610 2.6628
H 0.3717 2.0111 0.7007
H -0.9954 1.3898 1.5999
H -2.0538 -1.0466 0.4469
H -2.6253 -1.6611 -2.0447
H -1.3252 -0.1193 -3.7298

19
O[C@@H](Cl)CCc1cccs1 conformer 4, 5.24 kJ/mol
O 0.2070 -1.1085 3.0192
C 1.0923 -1.5100 2.0323
Cl 0.7945 -3.2451 1.5782
C 0.9280 -0.6150 0.8276
C -0.5041 -0.5554 0.2966
C -0.6111 0.3573 -0.8841
C -0.9355 1.6858 -0.8985
C -0.8724 2.2641 -2.1968
C -0.4976 1.3621 -3.1496
S -0.2257 -0.1868 -2.4710
H 0.3419 -1.6536 3.7976
H 2.1218 -1.5159 2.3856
H 1.6075 -0.9559 0.0470
H 1.2441 0.3867 1.1266
H -1.1656 -0.1931 1.0821
H -0.8350 -1.5603 0.0338
H -1.2127 2.2266 -0.0054
H -1.0980 3.2965 -2.4135
H -0.3793 1.5205 -4.2078

FCc1cccc(/C=C\C(F)(F)F)c1

conformer  shape                                                    ΔE (kJ/mol)
1          F1-C2-C3-C4 4°; C6-C7-C8-C9 146°; C8-C9-C10-F11 -36°     0.00
2          F1-C2-C3-C4 -171°; C6-C7-C8-C9 -36°; C8-C9-C10-F11 85°   0.49
3          F1-C2-C3-C4 152°; C6-C7-C8-C9 145°; C8-C9-C10-F11 -156°  1.61